# Computed conformers of C=C(C)C(=S)Cc1ccc([N+](=O)[O-])cc1 (isolated molecules, atoms numbered as in the SMILES, hydrogens last, from a machine-learned potential, ±0.004 eV)

conformer	shape	relative energy (eV)
1	C1-C2-C4-S5 -179°; C2-C4-C6-C7 74°; C4-C6-C7-C8 -132°; C9-C10-N11-O12 -179°	0.000
2	C1-C2-C4-S5 -180°; C2-C4-C6-C7 76°; C4-C6-C7-C8 -126°; C9-C10-N11-O12 3°	0.002
3	C1-C2-C4-S5 -178°; C2-C4-C6-C7 -98°; C4-C6-C7-C8 49°; C9-C10-N11-O12 -180°	0.061